## Reaction enthalpies from bond strengths (computed, gas phase, 298.15 K, bond dissociation enthalpies in kcal/mol, from a machine-learned potential, ±0.5 kcal/mol)

COC1CCC(C(C)C)CC1 + Cl -> COC1CCC(C(C)Cl)CC1 + C; broken C-C in COC1CCC(C(C)C)CC1 87.0, Cl-H in Cl 103.0; formed C-Cl in COC1CCC(C(C)Cl)CC1 85.1, C-H in C 104.7; ΔH 190.0 - 189.8 = 0.2 kcal/mol

Fc1ccc2nc(S)[nH]c2c1 + C -> Cc1ccc2nc(S)[nH]c2c1 + F; broken C-F in Fc1ccc2nc(S)[nH]c2c1 126.2, C-H in C 104.7; formed C-C in Cc1ccc2nc(S)[nH]c2c1 103.3, F-H in F 136.3; ΔH 230.9 - 239.6 = -8.7 kcal/mol